# Calculated heats of reaction (isolated molecules, 298.15 K, ±0.5 to 1.2 kcal/mol)

reaction: type | heat of reaction (kcal/mol) | ΔG (kcal/mol)
CN(C)CC(=O)NCC(=O)O → CNC(=O)CN(C)C + carbon dioxide (O=C=O): loss of carbon dioxide | -5.5 | -17.1
CN(C)CC(=O)NCC(=O)O + methane (C) → CCNC(=O)CN(C)C + formic acid (O=CO): exchange of groups with methane | 9.0 | 6.6
CN(C)CC(=O)NCC(=O)O + methanol (CO) → COC(=O)CNC(=O)CN(C)C + water (O): esterification with methanol | -5.1 | -3.8
CN(C)CC(=O)NCC(=O)O + methylamine (CN) → CNC(=O)CNC(=O)CN(C)C + water (O): condensation of the acid with methylamine | -8.6 | -7.6
C=Cc1[nH]c(C(C=C)OC(C)C(C)=O)nc1C(F)(F)F + methylamine (CN) → C=Cc1[nH]c(C(C=C)OC(C)C(C)=NC)nc1C(F)(F)F + water (O): imine formation with methylamine | -3.1 | -1.5
C=Cc1[nH]c(C(C=C)OC(C)C(C)=O)nc1C(F)(F)F + 1,3-butadiene (C=CC=C) → C=CC(OC(C)C(C)=O)c1nc(C(F)(F)F)c(C2CC=CCC2)[nH]1: Diels-Alder reaction with 1,3-butadiene | -37.2 | -22.0
C=Cc1[nH]c(C(C=C)OC(C)C(C)=O)nc1C(F)(F)F + chlorine (ClCl) → C=Cc1[nH]c(C(C=C)OC(C)(Cl)C(C)=O)nc1C(F)(F)F + hydrogen chloride (Cl): chlorination of a saturated carbon | -27.8 | -26.7
C=Cc1[nH]c(C(C=C)OC(C)C(C)=O)nc1C(F)(F)F + hydrogen bromide (Br) → C=CC(OC(C)C(C)=O)c1nc(C(F)(F)F)c(C(C)Br)[nH]1: addition of hydrogen bromide to the C=C bond | -13.2 | -1.3
C#Cc1coc(O)n1 + nitric acid (O[N+](=O)[O-]) → C#Cc1nc(O)oc1[N+](=O)[O-] + water (O): nitration of the aromatic ring with nitric acid | -21.1 | -19.9
C#Cc1coc(O)n1 + methane (C) → acetylene (C#C) + Cc1coc(O)n1: exchange of groups with methane | 4.5 | 4.4
C#Cc1coc(O)n1 + hydrogen ([H][H]) → C=Cc1coc(O)n1: hydrogenation of the C#C bond to C=C | -44.5 | -35.5
C#Cc1coc(O)n1 + chlorine (ClCl) → C#Cc1nc(O)oc1Cl + hydrogen chloride (Cl): chlorination of the aromatic ring | -24.8 | -24.5
O=C(O)C1CCC(F)C([N+](=O)[O-])C1 + methylamine (CN) → CNC(=O)C1CCC(F)C([N+](=O)[O-])C1 + water (O): condensation of the acid with methylamine | -7.1 | -6.5
O=C(O)C1CCC(F)C([N+](=O)[O-])C1 + chlorine (ClCl) → O=C(O)C1(Cl)CCC(F)C([N+](=O)[O-])C1 + hydrogen chloride (Cl): chlorination of a saturated carbon | -27.5 | -26.7
O=C(O)C1CCC(F)C([N+](=O)[O-])C1 + methane (C) → CC1CCC(F)C([N+](=O)[O-])C1 + formic acid (O=CO): exchange of groups with methane | 7.9 | 5.5
O=C(O)C1CCC(F)C([N+](=O)[O-])C1 + chlorine (ClCl) → O=C(O)C1CCC(F)C(Cl)([N+](=O)[O-])C1 + hydrogen chloride (Cl): chlorination of a saturated carbon | -24.1 | -23.3
O=[N+]([O-])c1c[nH]c2cc(F)ccc12 + nitric acid (O[N+](=O)[O-]) → O=[N+]([O-])c1c[nH]c2cc(F)cc([N+](=O)[O-])c12 + water (O): nitration of the aromatic ring with nitric acid | -20.6 | -19.0
O=[N+]([O-])c1c[nH]c2cc(F)ccc12 + chlorine (ClCl) → O=[N+]([O-])c1c[nH]c2c(Cl)c(F)ccc12 + hydrogen chloride (Cl): chlorination of the aromatic ring | -27.0 | -26.5
O=[N+]([O-])c1c[nH]c2cc(F)ccc12 + chlorine (ClCl) → O=[N+]([O-])c1c[nH]c2cc(F)c(Cl)cc12 + hydrogen chloride (Cl): chlorination of the aromatic ring | -25.8 | -25.3
O=[N+]([O-])c1c[nH]c2cc(F)ccc12 + nitric acid (O[N+](=O)[O-]) → O=[N+]([O-])c1[nH]c2cc(F)ccc2c1[N+](=O)[O-] + water (O): nitration of the aromatic ring with nitric acid | -17.7 | -16.4
CCC(C)CC(C)(C)C + methane (C) → isobutane (CC(C)C) + CCC(C)CC: exchange of groups with methane | 3.0 | 0.4
CCC(C)CC(C)(C)C + chlorine (ClCl) → CCC(C)(Cl)CC(C)(C)C + hydrogen chloride (Cl): chlorination of a saturated carbon | -30.7 | -29.3
CCC(C)CC(C)(C)C + methane (C) → ethane (CC) + CCCCC(C)(C)C: exchange of groups with methane | 1.9 | 0.2
CCC(C)CC(C)(C)C + chlorine (ClCl) → CCC(C)C(Cl)C(C)(C)C + hydrogen chloride (Cl): chlorination of a saturated carbon | -30.1 | -29.0
OC1CCCC(Br)N1 + hydrogen chloride (Cl) → OC1CCCC(Cl)N1 + hydrogen bromide (Br): exchange of bromine for chlorine | 2.5 | 2.5
OC1CCCC(Br)N1 → O=C1CCCC(Br)N1 + hydrogen ([H][H]): loss of hydrogen from the alcohol | 5.8 | -3.5
OC1CCCC(Br)N1 + chlorine (ClCl) → OC1CC(Cl)CC(Br)N1 + hydrogen chloride (Cl): chlorination of a saturated carbon | -29.9 | -29.6
OC1CCCC(Br)N1 → BrC1CCC=CN1 + water (O): loss of water | 11.9 | 0.0
C#Cc1cncc(O)n1 + hydrogen ([H][H]) → C=Cc1cncc(O)n1: hydrogenation of the C#C bond to C=C | -44.6 | -35.6
C#Cc1cncc(O)n1 + chlorine (ClCl) → C#Cc1nc(O)cnc1Cl + hydrogen chloride (Cl): chlorination of the aromatic ring | -28.0 | -27.4
C#Cc1cncc(O)n1 + nitric acid (O[N+](=O)[O-]) → C#Cc1nc(O)cnc1[N+](=O)[O-] + water (O): nitration of the aromatic ring with nitric acid | -22.2 | -21.2